## Computed reaction enthalpies from bond strengths (gas phase, 298.15 K, bond dissociation enthalpies in kJ/mol, from a machine-learned potential, ±2 kJ/mol)

CC(C)CS(=O)(=O)NCCl + ClCl → Cl + CC(C)(Cl)CS(=O)(=O)NCCl: ΔH -126 kJ/mol
  broken: H-C in CC(C)CS(=O)(=O)NCCl 398, Cl-Cl in ClCl 242
  formed: H-Cl in Cl 431, C-Cl in CC(C)(Cl)CS(=O)(=O)NCCl 335

CC(C)CS(=O)(=O)NC[N+](=O)[O-] + F → CF + CCCS(=O)(=O)NC[N+](=O)[O-]: ΔH 61 kJ/mol
  broken: C-C in CC(C)CS(=O)(=O)NC[N+](=O)[O-] 365, F-H in F 570
  formed: C-F in CF 461, C-H in CCCS(=O)(=O)NC[N+](=O)[O-] 413

CC(C)CS(=O)(=O)NCc1ccccc1 + ClCl → CCl + CC(Cl)CS(=O)(=O)NCc1ccccc1: ΔH -86 kJ/mol
  broken: C-C in CC(C)CS(=O)(=O)NCc1ccccc1 365, Cl-Cl in ClCl 242
  formed: C-Cl in CCl 350, C-Cl in CC(Cl)CS(=O)(=O)NCc1ccccc1 343

CCCNS(=O)(=O)CBr + F → CCF + CNS(=O)(=O)CBr: ΔH 52 kJ/mol
  broken: C-C in CCCNS(=O)(=O)CBr 356, F-H in F 570
  formed: C-F in CCF 473, C-H in CNS(=O)(=O)CBr 401